## Computed bond lengths and angles (gas phase, atoms numbered as in the SMILES, hydrogens last)

### NCS[C@@]1(S)NCS[C@H](B(O)O)[C@H]1Cc1nnsn1

bond,length (Å)
N1-C2,1.458
C2-S3,1.804
S3-C4,1.866
C4-S5,1.828
C4-N6,1.449
N6-C7,1.454
C7-S8,1.798
S8-C9,1.813
C9-B10,1.603
B10-O11,1.352
B10-O12,1.359
C9-C13,1.544
C13-C14,1.542
C14-C15,1.491
C15:N16,1.372
N16:N17,1.295
N17:S18,1.647
S18:N19,1.614
C13-C4,1.550
N19:C15,1.321

angle,value (degrees)
N1-C2-S3,112.6
C2-S3-C4,102.0
S3-C4-S5,111.6
S3-C4-N6,113.9
S3-C4-C13,108.8
S5-C4-N6,102.4
S5-C4-C13,110.8
N6-C4-C13,109.3
C4-N6-C7,114.9
N6-C7-S8,113.1
C7-S8-C9,98.5
S8-C9-B10,107.5
S8-C9-C13,109.3
B10-C9-C13,112.0

### COOC(=O)CN(C)C

bond,length (Å)
C1-O2,1.419
O2-O3,1.442
O3-C4,1.367
C4=O5,1.195
C4-C6,1.527
C6-N7,1.436
N7-C8,1.453
N7-C9,1.452

angle,value (degrees)
C1-O2-O3,106.8
O2-O3-C4,111.1
O3-C4-O5,124.8
O3-C4-C6,107.6
O5-C4-C6,127.5
C4-C6-N7,116.2
C6-N7-C8,113.8
C6-N7-C9,113.7
C8-N7-C9,112.6

### O=C1[C@@H](Br)CC[C@@H]1c1ccc(F)cc1

bond,length (Å)
O1=C2,1.201
C2-C3,1.527
C3-Br4,1.956
C3-C5,1.516
C5-C6,1.535
C6-C7,1.531
C7-C8,1.517
C8:C9,1.393
C9:C10,1.393
C10:C11,1.380
C11-F12,1.343
C11:C13,1.384
C13:C14,1.388
C7-C2,1.540
C14:C8,1.398

angle,value (degrees)
O1-C2-C3,125.3
O1-C2-C7,126.0
C3-C2-C7,108.6
C2-C3-Br4,105.9
C2-C3-C5,104.3
Br4-C3-C5,110.8
C3-C5-C6,103.7
C5-C6-C7,104.8
C6-C7-C8,116.2
C6-C7-C2,103.8
C8-C7-C2,108.7
C7-C8-C9,122.9
C7-C8-C14,118.5
C9-C8-C14,118.5

### O=C1[C@H](Br)CC[C@@H]1c1ccc(F)cc1

bond,length (Å)
O1=C2,1.201
C2-C3,1.529
C3-Br4,1.956
C3-C5,1.517
C5-C6,1.533
C6-C7,1.535
C7-C8,1.502
C8:C9,1.392
C9:C10,1.392
C10:C11,1.381
C11-F12,1.343
C11:C13,1.384
C13:C14,1.388
C7-C2,1.534
C14:C8,1.396

angle,value (degrees)
O1-C2-C3,125.3
O1-C2-C7,126.3
C3-C2-C7,108.3
C2-C3-Br4,105.9
C2-C3-C5,104.4
Br4-C3-C5,110.6
C3-C5-C6,103.8
C5-C6-C7,104.0
C6-C7-C8,116.2
C6-C7-C2,104.1
C8-C7-C2,114.1
C7-C8-C9,120.8
C7-C8-C14,120.4
C9-C8-C14,118.8